Bonds broken and formed (computed, isolated molecules, 298.15 K, bond dissociation enthalpies in kcal/mol, from a machine-learned potential, ±0.5 kcal/mol):

O=C(C[N+](=O)[O-])OCCl + hydrogen chloride (Cl) -> O=C(OCCl)C(Cl)[N+](=O)[O-] + hydrogen ([H][H])
Broken: C-H in O=C(C[N+](=O)[O-])OCCl 99.0, Cl-H in hydrogen chloride (Cl) 103.0
Formed: C-Cl in O=C(OCCl)C(Cl)[N+](=O)[O-] 74.5, H-H in hydrogen ([H][H]) 104.1
ΔH = 202.0 - 178.6 = 23.4 kcal/mol